Computed electron affinities of radicals (isolated molecules, 298.15 K, from a machine-learned potential, ±2 kJ/mol):

radical	anion	electron affinity (kJ/mol)
[CH2]C(=O)C=Cc1ccc(C#N)cc1	[CH2-]C(=O)C=Cc1ccc(C#N)cc1	243.0
[CH2]C(=O)C=Cc1ccc(Cl)cc1	[CH2-]C(=O)C=Cc1ccc(Cl)cc1	220.7
[CH2]C(=O)CC(=O)C=CCO	[CH2-]C(=O)CC(=O)C=CCO	230.3
CC(=O)[CH]C(=O)C=CCO	CC(=O)[CH-]C(=O)C=CCO	292.6
CC(=O)CC(=O)C=CC[O]	CC(=O)CC(=O)C=CC[O-]	245.3
[CH2]C(=O)CC(=O)C=CCc1ccccc1	[CH2-]C(=O)CC(=O)C=CCc1ccccc1	228.4
CC(=O)[CH]C(=O)C=CCc1ccccc1	CC(=O)[CH-]C(=O)C=CCc1ccccc1	286.8
[CH2]C(=O)CC=CC(=O)CN	[CH2-]C(=O)CC=CC(=O)CN	227.9
CC(=O)[CH]C=CC(=O)CN	CC(=O)[CH-]C=CC(=O)CN	258.9
CC(=O)CC=CC(=O)[CH]N	CC(=O)CC=CC(=O)[CH-]N	163.9
CC(=O)CC=CC(=O)C[NH]	CC(=O)CC=CC(=O)C[NH-]	165.4
[CH2]C(=O)CC=CC(=O)C[N+](=O)[O-]	[CH2-]C(=O)CC=CC(=O)C[N+](=O)[O-]	256.3
CC(=O)[CH]C=CC(=O)C[N+](=O)[O-]	CC(=O)[CH-]C=CC(=O)C[N+](=O)[O-]	292.5
[CH2]C(=O)CCC(=O)C=CC(F)(F)F	[CH2-]C(=O)CCC(=O)C=CC(F)(F)F	239.9
CC(=O)[CH]CC(=O)C=CC(F)(F)F	CC(=O)[CH-]CC(=O)C=CC(F)(F)F	254.2
CC(=O)C[CH]C(=O)C=CC(F)(F)F	CC(=O)C[CH-]C(=O)C=CC(F)(F)F	274.3
[CH2]C(=O)CCC(=O)C=CCO	[CH2-]C(=O)CCC(=O)C=CCO	241.5
CC(=O)[CH]CC(=O)C=CCO	CC(=O)[CH-]CC(=O)C=CCO	234.6
CC(=O)C[CH]C(=O)C=CCO	CC(=O)C[CH-]C(=O)C=CCO	271.1
CC(=O)CCC(=O)C=CC[O]	CC(=O)CCC(=O)C=CC[O-]	238.5
[CH2]C(=O)CCC(=O)C=Cc1ccccc1	[CH2-]C(=O)CCC(=O)C=Cc1ccccc1	223.6
CC(=O)[CH]CC(=O)C=Cc1ccccc1	CC(=O)[CH-]CC(=O)C=Cc1ccccc1	226.0
CC(=O)C[CH]C(=O)C=Cc1ccccc1	CC(=O)C[CH-]C(=O)C=Cc1ccccc1	241.0
[CH2]C(=O)NC=CC(=O)CC(=O)O	[CH2-]C(=O)NC=CC(=O)CC(=O)O	283.4
CC(=O)[N]C=CC(=O)CC(=O)O	CC(=O)[N-]C=CC(=O)CC(=O)O	364.8
CC(=O)NC=CC(=O)CC([O])=O	CC(=O)NC=CC(=O)CC(=O)[O-]	415.7
[CH2]C(=O)NC=CC(=O)CC1CC1	[CH2-]C(=O)NC=CC(=O)CC1CC1	225.9
CC(=O)[N]C=CC(=O)CC1CC1	CC(=O)[N-]C=CC(=O)CC1CC1	303.8
CC(=O)NC=CC(=O)[CH]C1CC1	CC(=O)NC=CC(=O)[CH-]C1CC1	212.0
[CH2]C(=O)NCC(=O)C=CCF	[CH2-]C(=O)NCC(=O)C=CCF	181.9
CC(=O)[N]CC(=O)C=CCF	CC(=O)[N-]CC(=O)C=CCF	314.4
CC(=O)N[CH]C(=O)C=CCF	CC(=O)N[CH-]C(=O)C=CCF	210.0